**Isomers of C9H11NS (computed, isolated molecules, 298.15 K, ±0.9 kJ/mol)**

isomer,enthalpy above the lowest of these (kJ/mol)
C=C[C@H](C#N)S/C=C/C(=C)C,0.0
C=C[C@H](C#N)S/C=C\C(=C)C,11.2